Conformers, computed (gas phase, atoms numbered as in the SMILES, hydrogens last, from a machine-learned potential, ±0.4 kJ/mol):

**CC#C[C@@H](O)C(C)=O**

conformer: shape, relative energy (kJ/mol)
- 1: C3-C4-O5-H13 115°; C3-C4-C6-C7 60°; hydrogen bond O5-H···O8 1.98 Å, 0.00
- 2: C3-C4-O5-H13 -40°; C3-C4-C6-C7 -84°, 11.82
- 3: C3-C4-O5-H13 -41°; C3-C4-C6-C7 -85°, 11.82
- 4: C3-C4-O5-H13 -167°; C3-C4-C6-C7 -48°, 17.27
- 5: C3-C4-O5-H13 40°; C3-C4-C6-C7 174°, 19.29

**CC#CCC(=O)[C@@H](C)O**

- 1: C3-C4-C5-O6 -145°; C4-C5-C7-C8 58°; C5-C7-O9-H19 -1°; hydrogen bond O9-H···O6 2.00 Å, 0.00
- 2: C3-C4-C5-O6 89°; C4-C5-C7-C8 57°; C5-C7-O9-H19 3°; hydrogen bond O9-H···O6 2.00 Å, 5.38
- 3: C3-C4-C5-O6 -16°; C4-C5-C7-C8 54°; C5-C7-O9-H19 5°; hydrogen bond O9-H···O6 1.99 Å, 6.05
- 4: C3-C4-C5-O6 -124°; C4-C5-C7-C8 -111°; C5-C7-O9-H19 -70°, 7.80
- 5: C3-C4-C5-O6 131°; C4-C5-C7-C8 -147°; C5-C7-O9-H19 70°, 8.55

**CC#CCC(=O)[C@@H](O)Oc1ccccc1**

- 1: C3-C4-C5-O6 166°; C4-C5-C7-O8 176°; C5-C7-O8-H22 20°; C5-C7-O9-C10 148°; C7-O9-C10-C11 28°; hydrogen bond O8-H···O6 2.09 Å, 0.00
- 2: C3-C4-C5-O6 6°; C4-C5-C7-O8 178°; C5-C7-O8-H22 14°; C5-C7-O9-C10 164°; C7-O9-C10-C11 16°; hydrogen bond O8-H···O6 2.01 Å, 7.71
- 3: C3-C4-C5-O6 9°; C4-C5-C7-O8 178°; C5-C7-O8-H22 14°; C5-C7-O9-C10 165°; C7-O9-C10-C11 13°; hydrogen bond O8-H···O6 2.02 Å, 7.72

**CC#CCC(=O)[C@@H](O)[S@@](C)=O**

- 1: C3-C4-C5-O6 119°; C4-C5-C7-O8 169°; C5-C7-O8-H18 10°; C5-C7-S9-C10 -56°; hydrogen bond O8-H···O6 2.01 Å, 0.00
- 2: C3-C4-C5-O6 115°; C4-C5-C7-O8 -13°; C5-C7-O8-H18 96°; C5-C7-S9-C10 147°; hydrogen bond O8-H···O11 1.90 Å, 0.97
- 3: C3-C4-C5-O6 145°; C4-C5-C7-O8 179°; C5-C7-O8-H18 16°; C5-C7-S9-C10 -168°; hydrogen bond O8-H···O6 2.01 Å, 4.18
- 4: C3-C4-C5-O6 1°; C4-C5-C7-O8 -20°; C5-C7-O8-H18 91°; C5-C7-S9-C10 159°; hydrogen bond O8-H···O11 1.88 Å, 6.05
- 5: C3-C4-C5-O6 -1°; C4-C5-C7-O8 -18°; C5-C7-O8-H18 93°; C5-C7-S9-C10 158°; hydrogen bond O8-H···O11 1.88 Å, 6.08